**Proton affinities (calculated, isolated molecules, 298.15 K, ±3 kJ/mol)**

CC(C)(C)COc1cn(C(=O)O)cc1C(O)=NOC(F)F:

ion formed: atom; proton affinity (kJ/mol)
CC(C)(C)COc1cn(C(=O)O)cc1C(O)=[NH+]OC(F)F: N; 928
CC(C)(C)COc1cn(C(O)=[OH+])cc1C(O)=NOC(F)F: O; 814
CC(C)(C)COc1cn(C(=O)O)cc1C(O)=N[OH+]C(F)F: O; 781

CC(C)(C)COc1cnc2cc(CCc3ccccc3)ccc2c1:

CC(C)(C)COc1c[nH+]c2cc(CCc3ccccc3)ccc2c1: N; 983
CC(C)(C)C[OH+]c1cnc2cc(CCc3ccccc3)ccc2c1: O; 807

CC(C)(C)COc1nnon1:

CC(C)(C)COc1nno[nH+]1: N; 783
CC(C)(C)COc1non[nH+]1: N; 778
CC(C)(C)COc1n[nH+]on1: N; 734
CC(C)(C)C[OH+]c1nnon1: O; 691